Reaction energies (computed, isolated molecules, 298.15 K, ±3 kJ/mol):

| reaction | type | ΔH (kJ/mol) |
| --- | --- | --- |
| C1CCC23COCCC2CCNCCC3OC1 + ClCl ⇌ ClC1CC2OCCCCC23COCCC3CCN1 + Cl | chlorination of a saturated carbon | -108 |
| C1CCC23COCCC2CCNCCC3OC1 + ClCl ⇌ ClC1CNCCC2OCCCCC23COCCC13 + Cl | chlorination of a saturated carbon | -104 |
| CC1CC(N(C)C)C(=O)O1 + ClCl ⇌ CC1CC(Cl)(N(C)C)C(=O)O1 + Cl | chlorination of a saturated carbon | -144 |
| CC1CC(N(C)C)C(=O)O1 + ClCl ⇌ CN(C)C1CC(CCl)OC1=O + Cl | chlorination of a saturated carbon | -112 |
| COC(=O)C1NC(=O)NC1=O + O ⇌ CO + O=C1NC(=O)C(C(=O)O)N1 | hydrolysis of the C(=O)-O bond | 20 |
| COC(=O)C1NC(=O)NC1=O + ClCl ⇌ COC(=O)C1(Cl)NC(=O)NC1=O + Cl | chlorination of a saturated carbon | -102 |
| COC(=O)C1NC(=O)NC1=O + C ⇌ CC1NC(=O)NC1=O + COC=O | exchange of groups with methane | 17 |
| COC(=O)C1NC(=O)NC1=O + ClCl ⇌ O=C1NC(=O)C(C(=O)OCCl)N1 + Cl | chlorination of a saturated carbon | -114 |
| CSc1ccc2cccc(C)c2c1 + O[N+](=O)[O-] ⇌ CSc1ccc2cccc(C)c2c1[N+](=O)[O-] + O | nitration of the aromatic ring with nitric acid | -93 |
| CSc1ccc2cccc(C)c2c1 + ClCl ⇌ CSc1ccc2cccc(C)c2c1Cl + Cl | chlorination of the aromatic ring | -89 |
| CSc1ccc2cccc(C)c2c1 + ClCl ⇌ CSc1cc2c(C)cccc2cc1Cl + Cl | chlorination of the aromatic ring | -119 |
| CSc1ccc2cccc(C)c2c1 + ClCl ⇌ CSc1ccc2cccc(CCl)c2c1 + Cl | chlorination of a saturated carbon | -120 |
| CSc1ccc2cccc(C)c2c1 + ClCl ⇌ Cc1cccc2ccc(SCCl)cc12 + Cl | chlorination of a saturated carbon | -115 |
| CSc1ccc2cccc(C)c2c1 + OO ⇌ Cc1cccc2ccc(S(C)=O)cc12 + O | oxidation of the sulfur atom with hydrogen peroxide | -217 |
| CSc1ccc2cccc(C)c2c1 + O[N+](=O)[O-] ⇌ CSc1ccc2ccc([N+](=O)[O-])c(C)c2c1 + O | nitration of the aromatic ring with nitric acid | -120 |
| C=CCN=C(C)OC + Br ⇌ COC(C)=NCCCBr | addition of hydrogen bromide to the C=C bond | -79 |
| C=CCN=C(C)OC + ClCl ⇌ C=CC(Cl)N=C(C)OC + Cl | chlorination of a saturated carbon | -132 |
| C=CCN=C(C)OC + C=CC=C ⇌ COC(C)=NCC1CC=CCC1 | Diels-Alder reaction with 1,3-butadiene | -170 |
| C=CCN=C(C)OC + ClCl ⇌ C=CCN=C(CCl)OC + Cl | chlorination of a saturated carbon | -103 |
| C=CCN=C(C)OC + C ⇌ C=CCN=COC + CC | exchange of groups with methane | 30 |
| C=CCN=C(C)OC + BrBr ⇌ COC(C)=NCC(Br)CBr | addition of bromine to the C=C bond | -131 |
| C=CCN=C(C)OC + Br ⇌ COC(C)=NCC(C)Br | addition of hydrogen bromide to the C=C bond | -88 |
| C=CCN=C(C)OC + [H][H] ⇌ CCCN=C(C)OC | hydrogenation of the C=C bond | -129 |
| NC1(NO)CCC(OC(F)(F)F)c2[nH]nnc21 + ClCl ⇌ NC1(NO)c2nn[nH]c2C(OC(F)(F)F)CC1Cl + Cl | chlorination of a saturated carbon | -119 |
| NC1(NO)CCC(OC(F)(F)F)c2[nH]nnc21 + ClCl ⇌ NC1(NO)CCC(Cl)(OC(F)(F)F)c2[nH]nnc21 + Cl | chlorination of a saturated carbon | -108 |